Calculated deprotonation enthalpies of N#Cc1cccc(S(=O)(=O)NCF)c1 (isolated molecules, 298.15 K, ±2 kJ/mol):

| ion formed | atom | deprotonation enthalpy (kJ/mol) |
| --- | --- | --- |
| N#Cc1cccc(S(=O)(=O)[N-]CF)c1 | N | 1370 |